Vibrations (calculated, isolated molecules, harmonic)

O=C(c1cccnc1)[C@@]1([C@H](O)c2ccccc2)CC[C@H]1B(O)O, C17H18BNO4

Harmonic vibrations (cm^-1): 7, 34, 56, 68, 78, 81, 100, 113, 150, 156, 161, 193, 213, 222, 242, 274, 291, 310, 342, 376, 379, 408, 415, 419, 435, 494, 504, 520, 535, 570, 609, 618, 625, 636, 643, 678, 717, 720, 725, 752, 777, 785, 836, 845, 870, 880, 926, 944, 959, 964, 975, 994, 996, 1002, 1012, 1017, 1018, 1022, 1037, 1042, 1048, 1056, 1065, 1082, 1102, 1106, 1129, 1136, 1146, 1176, 1199, 1217, 1219, 1231, 1232, 1251, 1264, 1270, 1274, 1286, 1314, 1347, 1351, 1372, 1390, 1394, 1401, 1408, 1450, 1486, 1489, 1509, 1516, 1530, 1614, 1632, 1634, 1651, 1706, 2997, 3030, 3063, 3076, 3124, 3138, 3172, 3174, 3181, 3191, 3200, 3201, 3211, 3215, 3237, 3826, 3847, 3858
Zero-point energy: 862 kJ/mol
Entropy at 298.15 K (vibrations below 60 cm^-1 counted as 60): 613.7 J/(mol K)
Rotational constants (GHz): 0.377, 0.224, 0.189

O=C(c1cccnc1)C1CCCCC1, C12H15NO

Harmonic vibrations (cm^-1): 23, 59, 84, 126, 169, 214, 246, 265, 298, 364, 391, 417, 436, 446, 486, 525, 626, 690, 713, 724, 794, 803, 827, 833, 875, 905, 909, 942, 964, 987, 994, 1013, 1041, 1052, 1055, 1068, 1075, 1096, 1122, 1145, 1166, 1206, 1218, 1238, 1271, 1285, 1291, 1302, 1327, 1346, 1359, 1371, 1376, 1389, 1391, 1414, 1455, 1489, 1491, 1494, 1499, 1508, 1512, 1618, 1634, 1738, 3016, 3016, 3020, 3026, 3030, 3046, 3075, 3078, 3079, 3083, 3094, 3178, 3197, 3200, 3212
Zero-point energy: 655 kJ/mol
Entropy at 298.15 K (vibrations below 60 cm^-1 counted as 60): 453.6 J/(mol K)
Rotational constants (GHz): 1.688, 0.369, 0.327

O=C(c1cccnc1)[C@@H]1CCCC[C@@H]2CCOC[C@H]21, C16H21NO2

Harmonic vibrations (cm^-1): 22, 37, 53, 103, 110, 138, 159, 164, 195, 223, 266, 286, 314, 356, 359, 381, 390, 396, 428, 448, 458, 492, 524, 551, 618, 625, 696, 715, 727, 758, 787, 824, 846, 851, 890, 906, 933, 946, 953, 976, 994, 994, 1017, 1019, 1026, 1035, 1043, 1057, 1064, 1089, 1103, 1118, 1126, 1142, 1153, 1160, 1189, 1201, 1208, 1218, 1237, 1246, 1255, 1274, 1286, 1299, 1308, 1321, 1332, 1336, 1352, 1362, 1370, 1381, 1384, 1392, 1393, 1400, 1409, 1420, 1429, 1451, 1479, 1492, 1494, 1495, 1508, 1510, 1513, 1515, 1616, 1635, 1735, 2947, 2970, 2980, 3022, 3024, 3026, 3027, 3032, 3034, 3051, 3058, 3069, 3075, 3076, 3083, 3097, 3107, 3177, 3180, 3201, 3214
Zero-point energy: 915 kJ/mol
Entropy at 298.15 K (vibrations below 60 cm^-1 counted as 60): 534.1 J/(mol K)
Rotational constants (GHz): 0.666, 0.228, 0.192

O=C(c1cccnc1)[C@@H]1CCCC[C@H]2CCOC[C@@H]21, C16H21NO2

Harmonic vibrations (cm^-1): 29, 45, 50, 86, 117, 131, 160, 172, 199, 236, 255, 282, 317, 331, 356, 372, 391, 396, 431, 454, 468, 504, 536, 564, 607, 624, 695, 717, 737, 770, 802, 814, 840, 850, 868, 901, 927, 943, 948, 950, 991, 994, 1005, 1018, 1027, 1036, 1040, 1044, 1063, 1080, 1104, 1117, 1126, 1136, 1147, 1171, 1186, 1212, 1216, 1224, 1230, 1250, 1259, 1274, 1280, 1295, 1316, 1325, 1333, 1337, 1341, 1361, 1364, 1375, 1380, 1386, 1390, 1404, 1408, 1415, 1433, 1451, 1480, 1491, 1494, 1496, 1509, 1514, 1516, 1522, 1616, 1636, 1736, 2974, 2976, 3001, 3016, 3023, 3028, 3034, 3042, 3054, 3061, 3067, 3073, 3077, 3086, 3102, 3105, 3107, 3175, 3180, 3200, 3213
Zero-point energy: 915 kJ/mol
Entropy at 298.15 K (vibrations below 60 cm^-1 counted as 60): 534.5 J/(mol K)
Rotational constants (GHz): 0.573, 0.263, 0.231